Distorted molecules, calculated forces (kcal/mol/Å, ±0.2) and positions (Å). Atoms in the order of the SMILES, hydrogens last

CC(C)[C@@](N)(C#N)Cc1ccncc1

Energy above the relaxed shape: 237.9 kcal/mol

atom  Fx (kcal/mol/Å)  Fy (kcal/mol/Å)  Fz (kcal/mol/Å)  x (Å)   y (Å)   z (Å)
C1    105.0            -55.0            -108.2           -3.218  0.507   0.668
C2    10.3             -27.7            -36.5            -1.830  0.240   1.239
C3    -18.0            -290.8           312.5            -1.433  1.399   2.005
C4    -145.1           113.9            -139.2           -0.715  -0.079  0.189
N5    65.8             -27.1            100.3            -1.154  -0.934  -0.925
C6    -12.1            -57.2            33.7             -0.669  1.368   -0.599
N7    -0.7             47.4             -31.8            -0.747  2.250   -1.318
C8    -88.5            19.6             356.6            0.628   -0.145  0.502
C9    222.3            -3.6             -233.0           1.556   -0.488  -0.287
C10   46.9             -246.9           -30.0            2.231   0.596   -1.142
C11   -99.6            -75.7            51.0             3.382   0.199   -2.027
N12   -77.4            24.6             74.9             3.690   -1.105  -2.372
C13   72.1             120.6            -54.8            2.846   -2.082  -1.565
C14   93.3             148.2            -132.3           1.937   -1.783  -0.569
H15   -105.8           6.0              118.7            -3.937  0.317   1.268
H16   1.0              16.5             -2.1             -3.338  1.327   -0.001
H17   4.5              2.8              -27.0            -3.444  -0.421  0.130
H18   -13.5            1.1              24.5             -1.790  -0.723  1.735
H19   12.1             290.3            -135.8           -1.421  2.198   1.654
H20   -20.8            25.0             -44.7            -0.581  1.114   2.767
H21   47.4             -0.1             -75.0            -2.306  1.480   3.058
H22   -69.4            14.9             -18.9            -2.040  -0.909  -1.252
H23   29.2             -4.5             -41.3            -0.468  -0.935  -1.604
H24   22.0             35.5             -59.1            0.474   -1.023  1.553
H25   -19.1            -34.3            -42.9            0.932   0.752   1.234
H26   -12.4            162.9            53.3             2.212   1.448   -0.740
H27   42.5             41.7             -33.9            3.801   1.005   -2.482
H28   -3.7             -64.8            4.6              3.333   -2.927  -1.885
H29   -88.4            -183.3           116.4            1.669   -2.565  -0.186

COCCOCOC[C@@H]1CO1

Energy above the relaxed shape: 189.2 kcal/mol

atom  Fx (kcal/mol/Å)  Fy (kcal/mol/Å)  Fz (kcal/mol/Å)  x (Å)   y (Å)   z (Å)
C1    50.2             -77.0            -270.4           -0.636  1.841   -2.035
O2    -46.1            -52.8            61.9             -0.463  0.470   -2.089
C3    -110.0           -245.1           -521.2           -1.428  -0.034  -1.045
C4    56.8             139.7            214.5            -1.305  -1.735  -1.130
O5    -21.6            -6.4             11.2             0.006   -2.133  -0.774
C6    -96.4            -280.4           -88.8            0.233   -2.089  0.698
O7    44.4             125.3            78.2             0.268   -0.950  1.145
C8    96.5             69.2             132.4            1.462   -0.409  0.690
C9    99.2             -26.0            53.8             1.545   1.056   1.255
C10   87.5             0.7              -7.5             0.727   1.493   2.513
O11   -98.8            77.6             -59.5            0.457   1.767   1.203
H12   74.4             96.8             196.2            -0.298  2.177   -1.258
H13   -48.0            22.5             -9.9             -1.580  2.111   -2.347
H14   -54.7            16.0             58.1             0.197   2.050   -2.983
H15   112.7            175.1            451.1            -1.232  0.242   -0.304
H16   20.4             2.3              22.8             -2.449  0.180   -1.477
H17   0.8              -8.8             6.3              -2.058  -2.075  -0.421
H18   -42.7            -56.8            -199.5           -1.567  -1.954  -1.985
H19   40.3             40.3             -26.9            -0.685  -2.731  1.212
H20   1.2              52.9             24.9             1.021   -2.944  0.647
H21   -0.8             1.2              -126.7           1.387   -0.222  -0.264
H22   -70.3            18.7             -16.0            2.523   -0.951  0.994
H23   -44.9            -48.6            -4.4             2.540   1.732   1.156
H24   -23.1            -9.0             -8.9             1.274   2.248   3.116
H25   -27.0            -27.6            28.2             0.126   0.756   2.906

CC(C)(C)[C@@H](CN)c1ccccc1

Energy above the relaxed shape: 237.9 kcal/mol

atom  Fx (kcal/mol/Å)  Fy (kcal/mol/Å)  Fz (kcal/mol/Å)  x (Å)   y (Å)   z (Å)
C1    25.4             184.6            98.9             1.342   0.227   2.511
C2    -159.2           -83.3            -14.6            0.352   0.258   1.556
C3    40.5             -23.8            -193.3           -0.946  1.311   2.025
C4    17.5             -6.0             -47.8            -0.435  -1.169  1.815
C5    -168.3           -281.2           2.6              0.871   0.384   0.153
C6    207.1            564.2            44.8             1.878   -1.043  -0.282
N7    114.4            21.6             -35.9            2.509   -0.583  -1.403
C8    65.7             159.8            -15.9            -0.391  0.107   -0.832
C9    -48.3            -96.7            3.2              -0.751  1.364   -1.607
C10   50.8             -72.0            53.3             -1.768  1.353   -2.612
C11   2.0              64.5             -15.4            -2.244  0.032   -2.995
C12   -81.6            -60.0            9.2              -1.651  -1.057  -2.417
C13   63.6             -73.2            -6.2             -0.915  -1.034  -1.261
H14   63.2             -70.6            -5.1             2.147   -0.332  2.683
H15   2.5              -38.5            -10.0            1.787   1.337   2.507
H16   -6.0             -22.6            21.9             0.880   0.470   3.455
H17   60.7             14.4             78.8             -1.893  1.060   1.098
H18   -23.5            5.8              30.3             -0.459  2.202   1.553
H19   -13.8            0.1              46.7             -1.178  1.287   3.025
H20   -9.2             13.1             -12.3            0.264   -2.038  1.701
H21   24.1             0.9              20.1             -1.326  -1.293  1.132
H22   -10.0            17.8             18.6             -0.730  -1.340  2.828
H23   94.1             168.7            -39.3            1.248   1.228   0.056
H24   -157.1           -395.8           98.9             1.596   -1.780  -0.019
H25   -45.0            -37.9            -51.5            2.722   -0.708  0.644
H26   -23.0            -64.3            49.3             2.934   0.423   -1.580
H27   -80.5            -11.6            -103.0           1.902   -0.560  -2.095
H28   15.4             42.2             9.1              -0.277  2.221   -1.278
H29   -18.0            26.3             -25.6            -2.075  2.286   -2.949
H30   12.3             -7.7             12.1             -3.014  -0.014  -3.782
H31   14.9             25.7             -27.5            -2.145  -2.074  -2.467
H32   -30.9            35.4             5.4              -0.398  -2.031  -1.007

C#CCC/C(O)=C/c1ccc(N)cc1

Energy above the relaxed shape: 55.5 kcal/mol

atom  Fx (kcal/mol/Å)  Fy (kcal/mol/Å)  Fz (kcal/mol/Å)  x (Å)   y (Å)   z (Å)
C1    3.5              5.0              -4.2             -5.539  -0.892  2.666
C2    64.8             22.0             -21.2            -4.575  -0.390  2.170
C3    -103.9           -76.6            -69.0            -3.236  0.150   1.607
C4    53.1             74.6             80.7             -2.249  -1.039  1.443
C5    -11.4            34.2             54.3             -0.969  -0.450  0.895
O6    51.3             4.0              -17.6            -0.447  0.560   1.709
C7    -25.7            -82.2            -55.9            -0.417  -0.761  -0.237
C8    16.9             44.9             -33.1            0.835   -0.252  -0.710
C9    89.4             -123.2           -43.4            1.790   -1.045  -1.271
C10   -153.2           179.1            88.7             3.084   -0.716  -1.844
C11   24.8             -57.5            -17.8            3.324   0.759   -1.825
N12   -28.6            -51.5            -16.1            4.516   1.238   -2.387
C13   -75.2            -56.4            24.6             2.386   1.631   -1.352
C14   50.3             4.0              -1.2             1.118   1.111   -0.862
H15   -29.9            -14.1            14.1             -6.441  -1.201  3.046
H16   24.5             -18.0            33.6             -3.575  0.613   0.596
H17   35.3             52.4             44.8             -2.970  0.904   2.220
H18   -23.8            -39.7            -30.1            -2.575  -1.793  0.832
H19   -17.0            9.1              -44.5            -1.976  -1.416  2.517
H20   -73.3            -26.8            16.2             0.523   0.837   1.397
H21   32.6             46.6             19.3             -0.946  -1.676  -0.770
H22   -8.1             54.3             7.3              1.675   -2.220  -1.307
H23   81.1             -87.1            -48.3            3.744   -1.308  -2.226
H24   14.1             53.7             20.0             4.833   2.091   -2.087
H25   17.3             -10.0            -3.2             5.229   0.555   -2.324
H26   10.8             35.0             -3.7             2.482   2.668   -1.355
H27   -19.9            24.0             5.8              0.400   1.795   -0.520

C=C/C=C(\CC(=O)O)C(=O)Cc1ccccc1

Energy above the relaxed shape: 183.2 kcal/mol

atom  Fx (kcal/mol/Å)  Fy (kcal/mol/Å)  Fz (kcal/mol/Å)  x (Å)   y (Å)   z (Å)
C1    31.5             -78.6            -35.2            -2.529  -2.750  0.580
C2    7.8              32.4             13.5             -2.020  -1.717  1.210
C3    4.8              -182.2           -155.4           -0.770  -1.030  1.110
C4    112.8            182.5            60.8             -0.282  -0.097  1.754
C5    -102.2           0.1              -141.9           -0.867  0.685   2.856
C6    72.1             -108.4           49.8             -1.846  1.871   2.262
O7    -51.4            10.5             -6.3             -3.014  1.756   2.283
O8    99.1             102.9            -51.9            -1.123  2.796   1.845
C9    -14.8            -50.3            7.8              1.041   0.604   1.235
O10   -10.9            6.4              -7.7             1.446   1.625   1.752
C11   156.5            18.3             423.6            1.899   -0.174  0.153
C12   -142.4           54.9             -505.6           1.580   -0.075  -1.012
C13   15.8             70.2             84.8             1.414   -1.184  -2.024
C14   1.0              87.2             -54.4            1.004   -1.049  -3.301
C15   27.8             -136.8           83.2             0.754   0.360   -3.820
C16   -43.5            23.3             -130.4           0.881   1.404   -2.975
C17   69.4             -24.9            290.5            1.227   1.252   -1.775
H18   -66.3            34.3             33.6             -1.677  -3.382  -0.074
H19   44.8             15.8             -16.5            -3.574  -3.164  0.822
H20   -56.9            15.5             36.5             -2.553  -1.109  1.840
H21   -27.0            16.7             24.4             -0.077  -1.475  0.300
H22   -57.7            -59.5            68.5             -1.646  0.138   3.133
H23   92.8             50.7             101.4            -0.219  1.080   3.437
H24   -76.5            -1.3             7.2              -0.065  2.633   1.856
H25   -19.3            -28.0            -14.3            2.130   -1.097  0.669
H26   -41.4            1.7              -31.8            2.987   0.231   0.522
H27   8.8              -51.3            11.1             1.746   -2.079  -1.633
H28   -11.9            8.9              3.3              1.126   -1.893  -3.984
H29   -22.4            13.5             -99.7            0.612   0.440   -4.791
H30   -1.7             20.8             -9.2             0.650   2.374   -3.327
H31   1.3              -45.4            -39.6            1.256   2.195   -1.042